# Computed acidities of Nc1ccc(O)cn1 (gas phase, 298.15 K, machine-learned potential, ±0.5 kcal/mol)

ion formed,atom,deprotonation enthalpy (kcal/mol)
Nc1ccc([O-])cn1,O,348.2
[NH-]c1ccc(O)cn1,N,365.1